Enthalpies of isomers (computed, isolated molecules, 298.15 K)

C6H9FS2 (±0.8 kJ/mol)

isomer: ΔH relative to the lowest isomer listed (kJ/mol)
- C=C[C@H](F)S/C=C\SC: 0.0
- C=C[C@H](F)S/C=C/SC: 1.6

C13H15F7O2S2 (±1.4 kJ/mol)

- O=C([C@H]1C[C@@H]1C(F)(F)CCC(F)F)[C@H]1SCSC[C@H]1OC(F)(F)F: 0.0
- O=C([C@H]1C[C@@H]1C(F)(F)CCC(F)F)[C@H]1SCSC[C@@H]1OC(F)(F)F: 4.1
- O=C([C@@H]1C[C@H]1C(F)(F)CCC(F)F)[C@H]1SCSC[C@H]1OC(F)(F)F: 16.5
- O=C([C@H]1C[C@H]1C(F)(F)CCC(F)F)[C@H]1SCSC[C@@H]1OC(F)(F)F: 30.0

C7H14O3S (±2 kJ/mol)

- C[C@H](CCCO)OC(=O)CS: 0.0
- CS(=O)(=O)[C@H]1CC[C@@H](CO)C1: 30.5
- CS(=O)(=O)CCCCCC=O: 56.8
- CC(C)CC(=O)OC[S@](C)=O: 59.9
- C[C@H](OS(C)(=O)=O)C1CCC1: 87.1
- C=CCC[C@H](CO)S(C)(=O)=O: 104.7

C5H8ClNO2 (±0.8 kJ/mol)

- NC[C@H]1C[C@H](Cl)C(=O)O1: 0.0
- NC[C@H]1C[C@@H](Cl)C(=O)O1: 4.3

C11H8N4O2S2 (±3 kJ/mol)

- N#Cc1ccc(NC(=O)c2cnsn2)cc1OCS: 0.0
- O=S(=O)(Nc1cccc2ncccc12)c1nncs1: 86.1
- O=S(=O)(Nc1ccccc1)c1nncc2ncsc12: 98.9
- O=S(=O)(Nc1nnns1)c1ccc2ccccc2c1: 100.4

C8H11N5O2S (±3 kJ/mol)

- CS(=O)(=O)c1c[nH]c(NCn2ccnc2)n1: 0.0
- O=C(N[C@H]1CO[C@H]2SCN[C@H]21)c1cnn[nH]1: 30.7
- CN(C)c1cc2c[nH]nc2c(S(N)(=O)=O)n1: 51.3
- O=C(Nc1nnon1)N[C@]12CC[C@H]1CCS2: 166.4
- C#Cc1noc(N[C@]2(NC)CS[C@H](N)O2)n1: 223.3

C7H12O2 (±0.8 kJ/mol)

- C[C@H]1CC[C@@H]1CC(=O)O: 0.0
- C[C@H]1CC[C@H]1CC(=O)O: 4.2

C9H19N3 (±0.9 kJ/mol)

- CC(C)N1CC[C@H]2NNC[C@H]2C1: 0.0
- CC(C)N1CC[C@H]2NNC[C@@H]2C1: 8.7